Relaxed molecules, computed positions (Å). Atoms in the order of the SMILES, hydrogens last

30
C13H16O
C -2.815 2.771 1.881
C -2.435 2.873 0.548
C -1.786 1.813 -0.077
C -1.506 0.637 0.616
C -0.758 -0.493 -0.037
C 0.722 -0.434 0.303
C 1.580 0.729 -0.245
C 2.742 -0.274 -0.424
C 1.712 -1.430 -0.363
C 1.293 -1.876 -1.726
C 1.698 -3.173 -2.264
O 0.367 -2.966 -1.779
C -1.893 0.547 1.954
C -2.543 1.601 2.583
H -3.324 3.592 2.367
H -2.647 3.776 -0.008
H -1.498 1.897 -1.117
H -0.890 -0.442 -1.120
H -1.165 -1.453 0.286
H 0.847 -0.491 1.386
H 1.741 1.588 0.403
H 1.201 1.082 -1.204
H 3.343 -0.197 -1.329
H 3.403 -0.285 0.440
H 1.978 -2.306 0.229
H 1.073 -1.089 -2.444
H 1.775 -3.315 -3.334
H 2.308 -3.825 -1.651
H -1.686 -0.363 2.505
H -2.841 1.510 3.619

SMILES: c1ccc(C[C@@H]2CC[C@@H]2[C@H]2CO2)cc1

---

13
C4H6BrNO
Br -3.537 0.109 0.374
C -2.112 0.930 -0.667
N -1.043 -0.011 -0.837
C 0.010 0.221 -0.165
C 1.170 -0.682 -0.245
C 1.983 -0.911 0.954
O 2.438 -0.036 -0.071
H -1.831 1.834 -0.125
H -2.557 1.169 -1.625
H 0.118 1.085 0.501
H 1.131 -1.438 -1.017
H 1.704 -0.426 1.881
H 2.526 -1.843 1.042

SMILES: BrC/N=C/[C@@H]1CO1

---

24
C6H15NOSi
C -0.496 3.273 0.008
C -0.106 1.939 -0.610
C -0.743 0.762 0.129
C -0.391 -0.547 -0.515
N 0.607 -1.302 -0.305
C 1.562 -0.947 0.733
Si 1.122 -1.877 2.308
O -1.296 -0.866 -1.467
C -1.030 -2.061 -2.196
H -1.578 3.406 -0.015
H -0.176 3.330 1.048
H -0.044 4.105 -0.529
H 0.981 1.827 -0.601
H -0.415 1.906 -1.656
H -1.828 0.865 0.113
H -0.428 0.760 1.172
H 2.553 -1.269 0.409
H 1.629 0.126 0.935
H -0.218 -1.453 2.761
H 1.105 -3.328 2.050
H 2.106 -1.584 3.373
H -1.849 -2.160 -2.899
H -0.991 -2.916 -1.525
H -0.078 -1.986 -2.718

SMILES: CCC/C(=N\C[SiH3])OC

---

27
C8H17NSi
C 1.554 0.177 -2.474
Si 0.307 -0.826 -1.508
C -1.289 0.133 -1.366
C -0.001 -2.455 -2.369
C 0.994 -1.173 0.212
C 1.311 0.076 0.988
C 0.689 0.456 2.078
C 0.064 0.818 3.170
C -1.184 1.674 3.197
N -1.706 2.101 1.912
H 1.751 1.137 -1.994
H 1.190 0.382 -3.482
H 2.503 -0.352 -2.565
H -1.124 1.092 -0.874
H -1.712 0.333 -2.351
H -2.035 -0.420 -0.791
H -0.372 -2.296 -3.383
H 0.914 -3.045 -2.439
H -0.742 -3.049 -1.833
H 1.904 -1.771 0.093
H 0.280 -1.784 0.768
H 2.104 0.711 0.605
H 0.456 0.495 4.130
H -1.969 1.125 3.721
H -0.985 2.562 3.799
H -1.916 1.290 1.344
H -0.990 2.610 1.408

SMILES: C[Si](C)(C)CC=C=CCN